Geometry, computed (gas phase, Å, at the energy minimum):

39
C13H20N2O3S
C 0.8190 -0.4087 -4.3059
H 1.2554 0.5472 -4.5923
C 0.6883 1.3853 1.2931
N -0.0705 -0.3780 -2.0423
H -3.4587 -0.7364 1.7202
C 0.5346 -1.6977 -0.0571
H -0.2295 -0.4176 -4.5960
H -1.2668 2.2281 1.0235
C 1.5456 0.8288 2.3749
C -1.4939 0.1392 1.4265
H 1.9626 0.4186 -0.1519
C -0.7885 1.4723 1.6526
H 1.3537 -1.1928 -4.8335
C 1.0204 -0.6007 -2.8243
H -0.9736 -0.6355 1.9957
H -0.8884 1.7969 2.6873
H -3.4803 0.9903 1.3509
O 2.0912 -0.9324 -2.3444
H 1.5719 2.2224 -1.6895
H -2.9930 0.4378 2.9531
O 1.1819 -1.7199 0.9645
H -1.9063 0.6221 -0.6131
N 1.0868 0.7019 3.5550
C 0.1632 -2.9586 -0.7907
H -0.9152 -0.0487 -2.4753
C 0.0094 -0.3543 -0.5882
H 1.6092 0.1378 5.2504
H 0.8693 -3.0932 -1.6100
S 1.3317 3.0116 0.6586
O 2.0743 0.2000 4.4136
C 0.8701 2.1080 -0.8684
H -0.8382 -2.9090 -1.2139
H 2.5716 0.5600 2.1394
C -2.9411 0.2081 1.8897
C 0.9360 0.7779 -0.1122
H 0.2488 -3.7980 -0.1075
H -0.1340 2.3852 -1.1901
H -1.9914 -1.1034 -0.2826
C -1.4257 -0.1946 -0.0596
SMILES: CC(=O)N[C@]1(C(C)=O)C[C@H](C)C[C@]2(/C=N/O)SC[C@@H]21

39
C13H20N2O3S
H -3.4333 0.6575 2.3794
H 3.4122 -1.1760 -3.6428
C -1.7511 0.9390 1.1203
H 0.3491 -0.8203 -3.1207
C -1.3157 -0.4570 -1.7610
C 0.9891 0.5062 -1.5304
N 0.3071 -0.3109 1.6498
C 0.2842 1.1952 -0.3585
C -0.9882 -0.9123 -0.3321
H -1.9992 0.3909 -1.6790
H -1.8844 0.7627 3.2314
H 2.6056 0.1300 3.6444
C 1.5913 -0.2585 3.7169
O -2.2614 1.8546 0.5186
H -0.4777 1.8262 -0.8155
H 1.2137 -0.0192 4.7074
H -1.3977 -2.4617 -2.5666
H -0.2155 -1.6874 -0.3757
O 2.7009 -0.7019 -3.2068
H 0.5051 -1.2957 1.6479
H -1.8698 -1.3751 0.1191
C 1.9735 -0.5544 -1.1250
C -0.0488 0.0028 -2.5299
C -2.0236 -1.5685 -2.5220
H -2.9680 -1.8359 -2.0475
H -2.3071 -0.7275 2.3877
C 0.7384 0.4468 2.6939
H -2.2350 -1.2598 -3.5454
H 1.6156 -1.3380 3.5848
H -0.3131 0.8045 -3.2200
C -2.3902 0.3576 2.3561
O 0.4544 1.6295 2.7807
N 2.8051 -1.1571 -1.8861
C 1.4305 2.1350 0.0018
H 2.0615 -0.8488 -0.0869
C -0.4834 0.2501 0.5674
H 2.1901 1.6947 0.6435
S 1.9821 2.0644 -1.7637
H 1.1535 3.1184 0.3643
SMILES: CC(=O)N[C@]1(C(C)=O)C[C@H](C)C[C@@]2(/C=N\O)SC[C@@H]21

39
C13H20N2O3S
H -4.1514 0.4859 -0.5043
H 1.5491 2.0008 -3.5912
O -1.4509 -2.7247 3.2763
C -2.0013 0.3552 -0.2962
H -2.3156 -3.1388 3.3105
C -0.7043 0.5190 1.8446
O 1.6828 -1.7307 0.9894
H -2.1897 1.9153 1.2085
C 2.3673 2.0576 -2.8768
H 2.1796 1.9743 1.6484
H -1.0422 -1.5417 0.0614
H 2.4261 -2.9676 -1.0514
C 0.5410 -0.1204 -0.3456
C -0.6557 -0.8268 2.4970
H 0.2797 -1.1785 2.9160
H 1.3205 -2.0779 -2.1371
H -1.8101 1.2289 -0.9274
C 1.4919 1.1788 1.9096
H 3.2871 1.7249 -3.3511
C 0.4371 0.8302 0.8598
H 2.8882 -1.3897 -1.7182
H -2.8545 0.3608 1.7150
H 2.0247 0.3209 2.3060
C 2.0592 -1.9881 -1.3416
N 0.9281 0.6139 -1.5451
H -0.9708 -1.0198 -1.6110
H 0.2336 0.7866 -2.2499
C -0.8898 -0.6718 -0.5775
O 2.9856 1.0885 -0.7762
N -1.7153 -1.5293 2.5858
H -3.5543 -1.1239 -0.1039
H 0.1402 1.7887 0.4268
C -2.0324 0.8372 1.1853
C -3.3504 -0.2287 -0.6926
C 2.1360 1.2254 -1.6419
H 2.5063 3.0929 -2.5725
H -3.3762 -0.4980 -1.7491
S 0.1212 1.6832 3.0478
C 1.4794 -1.3129 -0.1275
SMILES: CC(=O)N[C@]1(C(C)=O)C[C@@H](C)C[C@]2(/C=N/O)SC[C@H]21

33
C10H20BrNO
C -0.3715 -0.0998 -0.5905
H -4.4260 -1.1534 -2.1374
H 0.0740 -1.0205 -0.9927
H -2.2754 0.0904 -2.3340
H 4.5293 0.7239 -0.2373
H -0.8947 2.0821 0.9936
C 0.1103 1.1266 -1.3871
N 3.6250 0.9384 0.1604
H 1.3982 2.3105 0.0262
H -0.4559 -2.1435 1.2741
H 1.8292 -1.2336 0.7576
H -1.9804 -1.6090 -1.9428
C -0.4316 1.2671 1.5482
H 0.4131 0.9704 -2.4215
C 1.2451 1.2973 -0.3447
H -4.3009 0.0772 -0.8739
H -1.2336 0.7001 2.0169
C 2.5746 0.7626 -0.8398
C 0.1844 -1.6892 2.0237
H 2.8588 1.3445 -1.7185
C 0.4203 0.3942 0.6367
H -4.0102 -1.6202 -0.4831
C -2.4148 -0.6760 -1.5639
H 0.1975 1.7012 2.3269
O -1.7434 -0.2892 -0.3782
H 2.4570 -0.2757 -1.1793
Br 1.1515 -3.1588 2.8642
H 1.7515 -0.2456 2.2168
C -3.8784 -0.8543 -1.2448
H 3.4933 0.3019 0.9344
H -0.6192 1.9332 -1.3391
H -0.4281 -1.2617 2.8094
C 1.1511 -0.6912 1.4196
SMILES: CCO[C@H]1C[C@H](CN)[C@]1(C)CCBr

21
C9H10OS
H -1.1027 -3.6400 -0.9721
H -0.1034 -2.1982 -0.7189
H 2.7561 1.5466 1.3424
C -2.1490 -0.2099 -0.0081
H -1.0802 0.0033 2.4701
C -0.3895 0.3375 1.7068
H 1.1583 0.8226 3.1057
C 0.1116 0.6994 -0.6124
H -0.1568 0.6770 -1.6610
C -1.0948 -2.5532 -0.9921
H -2.3886 0.0570 -1.0372
C 0.8720 0.7886 2.0646
H 3.3201 1.9242 -0.9217
C 2.3459 1.5672 -1.3011
O 2.1195 1.5367 -2.4895
C 1.7668 1.1955 1.0777
H -1.3469 -2.2140 -1.9951
C 1.3876 1.1466 -0.2586
S -2.3273 -2.0022 0.1971
C -0.7863 0.2946 0.3641
H -2.9125 0.2207 0.6392
SMILES: CSCc1cccc(C=O)c1

16
C6H7FOS
C 0.2402 -0.8973 -0.7726
C -0.3095 -0.0578 0.3228
C -0.7943 0.7359 2.4526
H 0.8606 -1.4108 -3.1820
H 1.9520 0.2925 -1.2327
O 1.6111 -0.9874 -2.7580
F -0.8039 -1.4692 -1.5170
H -1.9520 2.5531 2.0089
H 0.5128 0.6810 -2.1865
H 0.8053 -1.7260 -0.3454
S -1.2071 1.3772 0.0133
C -0.1717 -0.2702 1.6673
C -1.3977 1.6895 1.6833
C 1.1010 -0.1370 -1.7575
H -0.8024 0.7473 3.5309
H 0.3556 -1.1209 2.0726
SMILES: OC[C@H](F)c1cccs1